## Enthalpies of isomers, calculated (gas phase, 298.15 K, from a machine-learned potential, ±0.9 kJ/mol)

### C7H13NO2

isomer: relative enthalpy (kJ/mol)
C#CCC[C@@H](O)[C@H](O)CN: 1
C#CCC[C@@H](O)[C@@H](O)CN: 0

### C18H26N2O

O=C(N[C@@H]1CC[C@@H]2CCCCC[C@@H]2NC1)c1ccccc1: 0
O=C(N[C@@H]1CC[C@H]2CCCCC[C@@H]2NC1)c1ccccc1: 2
O=C(N[C@@H]1CC[C@H]2CCCCC[C@H]2NC1)c1ccccc1: 5
O=C(N[C@@H]1CC[C@@H]2CCCCC[C@H]2NC1)c1ccccc1: 5

### C6H12N2

N[N@@]1C[C@H]1C1CCC1: 11
N[N@@]1C[C@@H]1C1CCC1: 0

### C9H15O3P

CC(=O)CCC(=O)/C=C(/O)P(C)C: 40
CC(=O)CCC(=O)/C=C(\O)P(C)C: 0